Geometry (computed, isolated molecules, Å, at the energy minimum)

CO/C=C/CC=O, C5H8O2:

15
CO/C=C/CC=O C5H8O2
H -0.32 -0.03 1.08
H 2.23 -0.28 1.13
O -1.31 1.42 -1.01
C -0.11 0.81 -0.84
H 0.51 0.96 -1.71
H -2.45 0.23 0.24
C -2.22 1.28 0.06
H 1.02 -2.42 -0.73
O 1.86 -2.79 1.06
C 0.31 0.11 0.21
C 1.66 -0.54 0.23
H -3.12 1.81 -0.23
H 2.24 -0.23 -0.64
C 1.51 -2.04 0.18
H -1.82 1.72 0.98

Rotational constants (GHz): 8.080, 1.051, 0.990

COC[C@H](C=O)/C=C\C(C)C, C9H16O2:

27
COC[C@H](C=O)/C=C\C(C)C C9H16O2
H 0.21 -3.82 0.72
H -0.05 2.70 0.86
H -0.51 -1.36 -0.94
C 1.64 2.74 -1.10
C 0.11 -1.86 -0.19
H -0.47 0.49 2.34
H 2.00 3.28 -0.22
H 1.65 -2.39 -1.62
H 2.49 2.30 -1.62
H -3.24 0.57 1.10
C -1.20 0.96 0.32
H -1.43 -3.31 0.31
H 1.89 -0.81 -0.84
C 1.56 -1.84 -0.69
C -2.54 1.39 0.87
H -1.41 0.39 -0.59
H -0.92 2.85 -0.67
H 0.50 -1.62 1.95
H -0.31 -3.84 -0.96
O 0.78 1.68 -0.74
H 1.14 3.44 -1.77
H 2.22 -2.31 0.05
C 0.02 -1.12 1.11
C -0.35 2.16 -0.04
C -0.53 0.07 1.34
C -0.39 -3.29 -0.02
O -2.86 2.54 1.08

Rotational constants (GHz): 1.242, 0.705, 0.487

COC[C@H](C=O)/C=C/C1CC1, C9H14O2:

25
COC[C@H](C=O)/C=C/C1CC1 C9H14O2
O -0.30 -0.37 2.18
H -0.43 -1.31 4.02
H 1.19 -1.30 3.28
H -2.09 -0.45 0.30
O -1.51 -3.41 -0.40
H 2.25 0.83 -1.32
H 0.49 0.20 3.94
C -0.61 -1.52 1.42
H 2.44 1.69 -2.91
C 1.87 1.57 -2.00
C -0.25 -0.26 -0.73
H -2.16 -1.99 -1.67
H -1.54 1.32 -1.14
H 1.14 2.83 -0.33
C 0.27 -0.72 3.42
H -0.00 2.02 -3.07
H 1.35 3.73 -1.90
H 0.74 -0.70 -0.87
C -1.21 -1.07 0.10
C 0.38 1.73 -2.10
C 1.22 2.79 -1.41
C -0.55 0.91 -1.29
H 0.29 -2.11 1.23
H -1.32 -2.16 1.96
C -1.67 -2.25 -0.71

Rotational constants (GHz): 1.321, 0.611, 0.454